Distorted molecules, computed forces (kJ/mol/nm, ±9) and positions (nm). Atoms in the order of the SMILES, hydrogens last

Cc1ccc(-c2cc(C(F)(F)F)[nH]n2)cc1

Energy above the relaxed shape: 33.8 kJ/mol

atom Fx Fy Fz x y z
C1 -1 10 -22 -0.0382 0.4382 -0.1482
C2 19 -29 8 -0.0187 0.2975 -0.0995
C3 5 4 8 -0.1271 0.2194 -0.0603
C4 34 -7 -6 -0.1095 0.0883 -0.0180
C5 -23 -13 0 0.0178 0.0315 -0.0138
C6 24 -1 -36 0.0371 -0.1068 0.0312
C7 57 30 6 -0.0600 -0.1983 0.0781
C8 -547 -364 746 0.0112 -0.3122 0.1068
C9 3184 -122 -6124 -0.0368 -0.4433 0.1693
F10 -579 249 631 0.0737 -0.5254 0.1744
F11 -71 259 906 -0.1185 -0.5051 0.0784
F12 -1949 66 3821 -0.0913 -0.4335 0.2788
N13 -61 -179 126 0.1404 -0.2862 0.0776
N14 -46 61 -72 0.1587 -0.1622 0.0316
C15 20 21 -6 0.1270 0.1094 -0.0525
C16 -12 17 -5 0.1086 0.2403 -0.0946
H17 0 5 1 -0.1253 0.4841 -0.1017
H18 -7 -1 -2 0.0489 0.4997 -0.1263
H19 6 0 20 -0.0536 0.4400 -0.2563
H20 -13 9 -7 -0.2267 0.2616 -0.0623
H21 -6 -7 2 -0.1957 0.0303 0.0118
H22 -6 9 5 -0.1658 -0.1840 0.0900
H23 -13 -16 5 0.2187 -0.3482 0.0874
H24 -14 1 -2 0.2262 0.0665 -0.0489
H25 0 -5 -1 0.1944 0.2994 -0.1237

C/N=C(\C[SiH3])C(N)=O

Energy above the relaxed shape: 118.3 kJ/mol

atom Fx Fy Fz x y z
C1 853 -4503 574 0.1157 0.1990 0.0088
N2 -217 -2027 -365 -0.0148 0.1383 0.0420
C3 1269 4584 -265 -0.0475 0.0180 -0.0056
C4 -1683 -1260 1134 0.0354 -0.0512 -0.1099
Si5 26 -621 -748 0.1347 -0.1864 -0.0260
C6 1632 -7631 -4217 -0.1871 -0.0227 0.0309
N7 -1006 3580 2972 -0.2460 0.0410 0.1216
O8 904 3885 1340 -0.2275 -0.1382 -0.0182
H9 -2005 1913 -369 0.2063 0.1192 0.0284
H10 29 419 -1298 0.1203 0.2248 -0.0931
H11 506 1765 1198 0.1257 0.2809 0.0700
H12 216 -161 -388 -0.0410 -0.1052 -0.1660
H13 242 520 -124 0.0930 0.0124 -0.1736
H14 253 203 -177 0.0436 -0.2707 0.0566
H15 224 -58 135 0.2364 -0.1232 0.0585
H16 -152 311 691 0.1972 -0.2684 -0.1380
H17 -496 -754 -239 -0.1991 0.1265 0.1557
H18 -594 -165 146 -0.3289 0.0058 0.1624

CN(C)[C@H](O)[C@@H](O)CB(O)O

Energy above the relaxed shape: 661.4 kJ/mol

atom Fx Fy Fz x y z
C1 -4776 -2878 -5868 0.2229 -0.0364 -0.0947
N2 -4797 5571 1387 0.1111 -0.0555 -0.0122
C3 539 -493 354 0.1302 -0.1129 0.1168
C4 -1467 2001 818 0.0548 0.0881 0.0165
O5 231 2948 2656 0.1308 0.1623 0.1090
C6 -2681 -2519 -2269 -0.0870 0.1095 0.0709
O7 -594 117 -4705 -0.1266 0.2431 0.1123
C8 2967 1766 3154 -0.1953 0.0390 -0.0635
B9 -1976 1663 -3773 -0.1364 -0.1133 -0.0667
O10 1175 10706 3232 -0.1622 -0.2066 0.0280
O11 344 -10643 12940 -0.1205 -0.1469 -0.2037
H12 1693 -1690 264 0.2400 -0.1318 -0.1345
H13 126 368 2487 0.1934 0.0003 -0.2046
H14 5077 3180 2343 0.2920 0.0157 -0.0547
H15 -1446 458 -193 0.0480 -0.1122 0.1841
H16 1026 -364 -388 0.2041 -0.0661 0.1807
H17 1224 -1705 676 0.1345 -0.2139 0.0880
H18 965 -618 -1487 0.0434 0.1544 -0.0679
H19 1854 -3991 -2581 0.0736 0.2495 0.1589
H20 -168 -577 699 -0.1061 0.0484 0.1557
H21 1449 -638 3614 -0.1673 0.2767 0.0177
H22 -53 -1110 1107 -0.1807 0.1067 -0.1545
H23 -316 -362 -198 -0.2912 0.0576 -0.0167
H24 -581 -10431 -3316 -0.1686 -0.2852 0.0041
H25 184 9243 -10953 -0.1189 -0.0994 -0.2676

CCC(=O)COS(C)(=O)=O

Energy above the relaxed shape: 43.3 kJ/mol

atom Fx Fy Fz x y z
C1 21 46 49 0.0987 0.2331 0.1882
C2 -209 -310 245 0.0781 0.1983 0.0420
C3 -1580 -3209 3977 -0.0088 0.0768 0.0222
O4 1841 3761 -4660 -0.0480 -0.0022 0.1216
C5 -101 -263 446 -0.0498 0.0505 -0.1215
O6 -3 84 -66 -0.1181 -0.0731 -0.1391
S7 3 -108 44 -0.0309 -0.2068 -0.1397
C8 18 -4 -4 -0.0903 -0.2877 0.0040
O9 5 32 1 -0.0715 -0.2812 -0.2536
O10 10 23 -22 0.1059 -0.1698 -0.1219
H11 9 3 -12 0.1631 0.3201 0.1980
H12 -3 -2 -11 0.1440 0.1498 0.2412
H13 2 -10 -13 0.0037 0.2549 0.2365
H14 10 -39 -9 0.1733 0.1770 -0.0075
H15 -34 -34 -6 0.0341 0.2816 -0.0136
H16 35 4 41 0.0376 0.0560 -0.1863
H17 -10 24 26 -0.1207 0.1271 -0.1525
H18 -6 12 -5 -0.0689 -0.2251 0.0899
H19 -3 -7 -16 -0.0380 -0.3828 0.0090
H20 -7 -3 -7 -0.1970 -0.3034 -0.0081

OC/C=C\C1CC1

Energy above the relaxed shape: 15.2 kJ/mol

atom Fx Fy Fz x y z
O1 -163 -9 69 0.0656 0.2425 -0.0470
C2 -1114 1765 -643 -0.0701 0.2178 -0.0103
C3 -85 77 -65 -0.1257 0.0917 -0.0705
C4 31 31 27 -0.0761 -0.0304 -0.0471
C5 14 -30 -2 0.0373 -0.0613 0.0410
C6 -9 11 2 0.1313 -0.1724 0.0000
C7 2 -7 -1 0.0374 -0.1933 0.1144
H8 -13 6 -23 0.0756 0.2165 -0.1388
H9 -50 93 -44 -0.0699 0.2121 0.0986
H10 1381 -1940 673 -0.1388 0.3113 -0.0416
H11 9 -3 12 -0.2099 0.1015 -0.1378
H12 -7 -8 -7 -0.1219 -0.1153 -0.0968
H13 10 10 -1 0.0827 0.0226 0.0914
H14 0 3 9 0.2362 -0.1589 0.0212
H15 1 -6 -3 0.1095 -0.2230 -0.0929
H16 -10 2 0 -0.0473 -0.2584 0.0988
H17 2 5 -1 0.0780 -0.1945 0.2144

C=C(CO/C=C\C(C)C)CC(C)=O

Energy above the relaxed shape: 35.1 kJ/mol

atom Fx Fy Fz x y z
C1 -49 -2 12 0.1823 -0.3404 -0.0459
C2 34 4 9 0.0876 -0.2507 -0.0740
C3 -14 -7 12 0.1177 -0.1300 -0.1573
O4 7 -5 0 0.0806 -0.0152 -0.0821
C5 -13 10 18 0.0704 0.0999 -0.1555
C6 5 -30 5 0.0122 0.2093 -0.1068
C7 20 14 -26 -0.0510 0.2215 0.0286
C8 24 14 35 0.0136 0.3353 0.1072
C9 -34 -13 13 -0.2015 0.2436 0.0151
C10 6 -13 2 -0.0547 -0.2640 -0.0274
C11 -7 136 16 -0.0971 -0.1633 0.0789
C12 -1512 5152 -2199 -0.0055 -0.1460 0.1971
O13 -26 -15 -31 -0.2024 -0.1044 0.0698
H14 23 5 -8 0.2840 -0.3269 -0.0798
H15 2 6 -7 0.1600 -0.4297 0.0110
H16 4 3 -5 0.2238 -0.1260 -0.1834
H17 0 2 -6 0.0588 -0.1333 -0.2495
H18 4 4 -12 0.1140 0.0959 -0.2546
H19 0 13 -6 0.0104 0.2961 -0.1715
H20 2 -16 7 -0.0351 0.1281 0.0824
H21 -3 0 -4 0.0008 0.4302 0.0546
H22 -25 1 -6 0.1205 0.3185 0.1206
H23 7 -8 -15 -0.0324 0.3453 0.2056
H24 9 -2 -21 -0.2476 0.2540 0.1134
H25 6 10 9 -0.2485 0.1596 -0.0357
H26 1 1 -3 -0.2218 0.3347 -0.0417
H27 -4 -6 3 -0.0689 -0.3634 0.0159
H28 -9 -1 -6 -0.1241 -0.2529 -0.1107
H29 -21 90 -40 -0.0550 -0.0864 0.2731
H30 -39 104 -35 0.0857 -0.0963 0.1643
H31 1603 -5451 2287 0.0197 -0.2314 0.2329